# Deprotonation enthalpies (computed, isolated molecules, 298.15 K, ±0.5 kcal/mol)

## OCCC1CCSN1

| ion formed | atom | deprotonation enthalpy (kcal/mol) |
| --- | --- | --- |
| OCCC1CCS[N-]1 | N | 363.7 |
| [O-]CCC1CCSN1 | O | 369.6 |

## OCCC1CNCOC1

| ion formed | atom | deprotonation enthalpy (kcal/mol) |
| --- | --- | --- |
| [O-]CCC1CNCOC1 | O | 367.7 |
| OCCC1C[N-]COC1 | N | 372.6 |

## OCCC1COC1

| ion formed | atom | deprotonation enthalpy (kcal/mol) |
| --- | --- | --- |
| [O-]CCC1COC1 | O | 369.9 |